# Calculated reaction enthalpies from bond strengths (gas phase, 298.15 K, bond dissociation enthalpies in kJ/mol, from a machine-learned potential, ±2 kJ/mol)

O=CCNC(=O)NCO + Cl -> OCCl + NC(=O)NCC=O
Broken: C-N in O=CCNC(=O)NCO 396.3, Cl-H in Cl 431.1
Formed: C-Cl in OCCl 348.1, N-H in NC(=O)NCC=O 453.6
ΔH = 827.4 - 801.7 = 25.7 kJ/mol

O=C(CCl)CB(O)O + BrBr -> OB(O)CBr + O=C(Br)CCl
Broken: C-C in O=C(CCl)CB(O)O 352.1, Br-Br in BrBr 192.5
Formed: C-Br in OB(O)CBr 283.8, C-Br in O=C(Br)CCl 283.0
ΔH = 544.6 - 566.8 = -22.2 kJ/mol